**Reaction enthalpies from bond strengths (calculated, gas phase, 298.15 K, bond dissociation enthalpies in kcal/mol, machine-learned potential, ±0.5 kcal/mol)**

CC(=O)c1ccnnn1 + hydrogen ([H][H]) -> c1cnnnc1 + acetaldehyde (CC=O); broken C-C in CC(=O)c1ccnnn1 92.7, H-H in hydrogen ([H][H]) 104.1; formed C-H in c1cnnnc1 107.3, C-H in acetaldehyde (CC=O) 89.1; ΔH 196.8 - 196.4 = 0.4 kcal/mol

CC(=O)c1ccsn1 + chloromethane (CCl) -> methane (C) + CC(=O)c1nscc1Cl; broken H-C in CC(=O)c1ccsn1 118.1, C-Cl in chloromethane (CCl) 83.6; formed H-C in methane (C) 104.7, C-Cl in CC(=O)c1nscc1Cl 95.9; ΔH 201.7 - 200.6 = 1.1 kcal/mol

CC(=O)c1cncnn1 + water (O) -> CC(=O)c1nncnc1O + hydrogen ([H][H]); broken C-H in CC(=O)c1cncnn1 107.5, O-H in water (O) 118.6; formed C-O in CC(=O)c1nncnc1O 119.8, H-H in hydrogen ([H][H]) 104.1; ΔH 226.1 - 223.9 = 2.2 kcal/mol